Bonds broken and formed, calculated (isolated molecules, 298.15 K, bond dissociation enthalpies in kJ/mol, ±2 kJ/mol)

CSC(C)CC[N+](=O)[O-] + [H][H] -> CCC(C)SC + O=[NH+][O-]; broken C-N in CSC(C)CC[N+](=O)[O-] 262, H-H in [H][H] 435; formed C-H in CCC(C)SC 424, N-H in O=[NH+][O-] 294; ΔH 697 - 718 = -21 kJ/mol

CSCCC(C)C(C)C + N -> CSCCC(C)N + CCC; broken C-C in CSCCC(C)C(C)C 353, N-H in N 449; formed C-N in CSCCC(C)N 362, C-H in CCC 412; ΔH 802 - 774 = 28 kJ/mol

CSCCC(C)C(F)(F)F + O -> CSCCO + CCC(F)(F)F; broken C-C in CSCCC(C)C(F)(F)F 375, O-H in O 496; formed C-O in CSCCO 397, C-H in CCC(F)(F)F 426; ΔH 871 - 823 = 48 kJ/mol

CSCCC(C)N(C)C + OO -> CO + CSCCC(O)N(C)C; broken C-C in CSCCC(C)N(C)C 337, O-O in OO 210; formed C-O in CO 384, C-O in CSCCC(O)N(C)C 388; ΔH 547 - 772 = -225 kJ/mol